Tautomers, calculated (isolated molecules, 298.15 K, ±0.018 to 0.04 eV):

| tautomer A | tautomer B | ΔH (A to B) (eV) | ΔG (A to B) (eV) | B at equilibrium (%) |
| --- | --- | --- | --- | --- |
| O=C(O)c1c[nH]c(C2CC2)n1 | O=C(O)c1cnc(C2CC2)[nH]1 | -0.054 | -0.058 | 90 |
| O=C(O)c1c[nH]c(C2CC2)n1 | O=C(O)C1C=NC(C2CC2)=N1 | 0.880 | 0.870 | <1 |
| O=C(O)c1c[nH]c(C2CC2)n1 | OC(O)=C1C=NC(C2CC2)=N1 | 1.027 | 1.034 | <1 |
| O=C(O)C=CC(=O)CCF | O=C(O)C=CC(O)=CCF | 0.226 | 0.255 | <1 |
| O=C1CC(F)CCN1CO | OCN1CCC(F)C=C1O | 0.911 | 0.904 | <1 |
| CS(=O)(=O)C1CC(C(=O)O)C(=O)O1 | CS(=O)(=O)C1CC(=C(O)O)C(=O)O1 | 0.401 | 0.407 | <1 |
| CS(=O)(=O)C1CC(C(=O)O)C(=O)O1 | CS(=O)(=O)C1CC(C(=O)O)=C(O)O1 | 0.437 | 0.440 | <1 |
| CSC(O)C=CC(=O)Cc1ccccc1 | CSC(O)C=CC(O)=Cc1ccccc1 | 0.306 | 0.339 | <1 |
| O=Cc1ccc(S)cc1 | O=CC1=CCC(=S)C=C1 | 1.075 | 1.072 | <1 |
| O=Cc1ccc(S)cc1 | O=CC1C=CC(=S)C=C1 | 1.218 | 1.209 | <1 |
| O=Cc1ccc(S)cc1 | OC=C1C=CC(=S)C=C1 | 0.915 | 0.938 | <1 |
| NS(=O)(=O)C1C2CCCCC2(NO)N1C(=O)COC(F)(F)F | NS(=O)(=O)C1C2CCCCC2(NO)N1C(O)=COC(F)(F)F | 0.913 | 0.920 | <1 |
| CS(=O)(=O)c1cnccc1C(N)=O | CS(=O)(=O)c1cnccc1C(=N)O | 0.585 | 0.608 | <1 |